Computed tautomeric equilibria (gas phase, 298.15 K, ±0.4 kcal/mol):

tautomer A: tautomer B | ΔH (A to B) (kcal/mol) | ΔG (A to B) (kcal/mol)
- C#Cc1[nH]ncc1F: C#Cc1n[nH]cc1F | 1.0 | 1.0
- NCOC(=O)c1cccc(S)c1: NCOC(=O)C1=CC=CC(=S)C1 | 24.7 | 24.6
- Oc1coc(Cl)n1: O=C1COC(Cl)=N1 | -7.1 | -7.0
- C#CN1CCC(Br)CC1=O: C#CN1CCC(Br)C=C1O | 15.7 | 15.4